**Vibrations (calculated, gas phase, harmonic)**

CSCC(=O)O/N=C\B(O)O, C4H8BNO4S

Harmonic vibrations (cm^-1): 25, 36, 58, 72, 96, 151, 170, 191, 252, 283, 298, 341, 418, 436, 567, 600, 645, 677, 687, 727, 736, 781, 813, 887, 910, 937, 980, 985, 1013, 1028, 1041, 1150, 1240, 1265, 1301, 1365, 1368, 1451, 1468, 1478, 1488, 1667, 1837, 3044, 3075, 3133, 3142, 3150, 3152, 3744, 3852
Zero-point energy: 360.1 kJ/mol
Entropy at 298.15 K (vibrations below 60 cm^-1 counted as 60): 470.6 J/(mol K)
Rotational constants (GHz): 1.377, 0.622, 0.476

C#C[C@H](C)C(=O)N[C@H](COCO)O[C@](S)(Cl)n1nnnc1F, C10H13ClFN5O4S

Harmonic vibrations (cm^-1): 17, 18, 21, 40, 53, 62, 69, 89, 107, 123, 134, 159, 168, 187, 201, 212, 224, 240, 265, 274, 282, 304, 310, 348, 367, 389, 413, 431, 438, 498, 509, 522, 533, 584, 594, 598, 648, 666, 672, 707, 715, 725, 751, 769, 824, 851, 877, 930, 940, 972, 983, 1032, 1047, 1056, 1076, 1085, 1095, 1101, 1110, 1123, 1140, 1159, 1174, 1188, 1259, 1260, 1277, 1298, 1306, 1321, 1332, 1378, 1383, 1400, 1411, 1425, 1452, 1490, 1504, 1507, 1514, 1530, 1547, 1630, 1731, 2173, 2591, 3022, 3039, 3048, 3058, 3109, 3110, 3113, 3139, 3159, 3459, 3572, 3830
Zero-point energy: 655.4 kJ/mol
Entropy at 298.15 K (vibrations below 60 cm^-1 counted as 60): 664.5 J/(mol K)
Rotational constants (GHz): 0.259, 0.245, 0.181

C#C[C@H](C)C(=O)N[C@H](COCO)O[C@@](S)(Cl)n1nnnc1F, C10H13ClFN5O4S

Harmonic vibrations (cm^-1): 13, 18, 27, 28, 36, 44, 52, 73, 102, 103, 114, 150, 157, 182, 192, 200, 220, 230, 257, 277, 278, 289, 304, 308, 360, 370, 387, 410, 448, 458, 502, 508, 528, 540, 565, 616, 621, 652, 661, 676, 698, 723, 726, 758, 781, 851, 876, 931, 944, 979, 993, 1004, 1040, 1047, 1070, 1096, 1100, 1114, 1133, 1137, 1154, 1170, 1177, 1200, 1256, 1279, 1289, 1295, 1299, 1329, 1330, 1345, 1392, 1400, 1409, 1439, 1456, 1505, 1507, 1508, 1510, 1529, 1555, 1633, 1761, 2171, 2678, 3008, 3051, 3054, 3058, 3090, 3114, 3123, 3138, 3156, 3457, 3595, 3834
Zero-point energy: 653.2 kJ/mol
Entropy at 298.15 K (vibrations below 60 cm^-1 counted as 60): 680.1 J/(mol K)
Rotational constants (GHz): 0.271, 0.177, 0.137